Calculated conformers of C#C[C@]1(F)CN[C@@H]2CCN[C@]2([C@H](C#Cn2cnnn2)CO)C1 (isolated molecules, atoms numbered as in the SMILES, hydrogens last, ±0.4 kJ/mol)

| conformer | shape | ΔE (kJ/mol) |
| --- | --- | --- |
| 1 | N10-C11-C12-C13 57°; C11-C12-C20-O21 59°; C12-C20-O21-H37 -44°; C2 on C3 equatorial; F4 on C3 axial; C8 on C7 axial; N10 on C11 equatorial; C12 on C11 axial; hydrogen bond O21-H···N10 2.03 Å | 0.00 |
| 2 | N10-C11-C12-C13 56°; C11-C12-C20-O21 178°; C12-C20-O21-H37 75°; C2 on C3 equatorial; F4 on C3 axial; C8 on C7 axial; N10 on C11 equatorial; C12 on C11 axial | 14.76 |
| 3 | N10-C11-C12-C13 55°; C11-C12-C20-O21 65°; C12-C20-O21-H37 77°; C2 on C3 equatorial; F4 on C3 axial; C8 on C7 axial; N10 on C11 equatorial; C12 on C11 axial | 21.60 |
| 4 | N10-C11-C12-C13 85°; C11-C12-C20-O21 -167°; C12-C20-O21-H37 -68° | 21.92 |
| 5 | N10-C11-C12-C13 -53°; C11-C12-C20-O21 -169°; C12-C20-O21-H37 68°; C2 on C3 axial; F4 on C3 equatorial; C8 on C7 equatorial; N10 on C11 axial; C12 on C11 equatorial | 24.69 |